Calculated geometry (isolated molecules, Å, at the energy minimum):

26
C13H11NO
H 1.7595 1.6570 -3.1760
C 1.7762 -0.6236 -0.0558
C -0.6208 -0.0983 0.4152
C 0.6072 0.8746 -1.5346
C -3.0366 -0.2593 0.5806
C 4.1429 0.4783 -2.7570
O 4.2386 1.1646 -3.7499
N -4.1105 -0.5800 2.7304
H -4.9545 -0.2249 2.3137
H -4.0031 -0.2885 0.0944
H 3.8275 -1.0098 -0.5566
H -0.2879 1.4225 -1.7952
H 0.4074 -0.1869 2.2994
C -2.9601 -0.3792 1.9698
C 0.6007 0.0511 -0.3984
C -1.8857 -0.1170 -0.1784
H 5.0083 -0.1027 -2.3894
C 2.9229 -0.4778 -0.8244
C 2.9159 0.3397 -1.9515
H -1.9716 -0.0439 -1.2541
H -1.6223 -0.4451 3.6489
H 1.7823 -1.2827 0.8012
H -4.0290 -0.3031 3.6940
C 1.7477 1.0178 -2.3042
C -0.5543 -0.2234 1.8053
C -1.7006 -0.3594 2.5728

Structure: Nc1ccc(-c2ccc(C=O)cc2)cc1

23
C10H10O3
H 2.6492 0.6694 -0.0234
C 1.8537 -2.3851 -2.3904
C -0.2999 -0.4183 -1.2786
C -1.6093 1.7108 1.5827
H 2.7191 -2.9763 -2.6610
C 2.0152 -0.9648 -2.0628
H -2.3957 2.2232 1.0333
H -2.0141 -0.2578 4.0559
H 1.0181 -2.9204 -1.9561
O -3.3069 0.1263 2.2274
O 1.4949 -1.3721 -3.3293
C 1.0804 -0.2689 -1.1450
C 1.5801 0.5355 -0.1264
C -2.2730 0.6904 2.4700
H 3.0163 -0.5503 -2.1100
H -1.0688 2.4282 2.1954
H -2.2311 0.1009 -0.5064
H -0.6906 -1.0199 -2.0878
C 0.7155 1.1721 0.7581
O -1.5462 0.4386 3.5775
C -1.1609 0.2217 -0.3998
H 1.1151 1.7929 1.5489
C -0.6610 1.0240 0.6276

Structure: O=C(O)Cc1ccc([C@H]2CO2)cc1

24
C10H10O4
C 0.2049 -0.8917 1.0691
H -0.0820 0.0539 4.7811
H -1.9247 -0.7803 1.2986
O 0.2623 0.4964 -4.1077
O -1.9311 0.8419 -3.8015
H 1.2479 -2.4837 2.0678
H -1.1513 2.5289 -2.0273
C -0.1560 0.8820 -1.0731
C 0.4117 -1.8135 2.2473
C -1.2491 0.4309 -0.3356
C 0.7335 -1.0113 3.4824
C -0.7941 1.0232 -3.4554
C -1.0696 -0.4452 0.7269
C 1.2970 -0.4427 0.3303
C 1.1175 0.4343 -0.7327
O 1.8339 -0.8300 3.9311
H 2.2924 -0.7776 0.5910
H 1.9729 0.7706 -1.3034
O -0.3771 -0.4756 4.0297
H 0.5584 2.3418 -2.4721
C -0.3640 1.8118 -2.2451
H -0.4889 -2.3968 2.4293
H -2.2447 0.7633 -0.5992
H -0.0997 -0.0305 -4.8315

Structure: O=C(O)Cc1ccc(CC(=O)O)cc1

18
C8H7ClO2
C 0.8181 1.0001 0.4108
H -0.4247 -2.1312 0.1065
H -3.3199 0.3395 -1.6180
H -1.4815 0.9251 1.8158
H 1.8621 -2.5267 -0.7612
C 0.2819 -1.3135 0.0592
C -1.4996 0.2133 0.9946
C 2.4597 -0.4877 -0.4972
O -2.8495 -0.1301 -0.9174
Cl 4.0557 -0.7658 -1.1075
C -0.1008 -0.0453 0.4880
H -1.9572 -0.7153 1.3286
C 1.5614 -1.5432 -0.4326
O -2.5107 1.9922 -0.2802
H 2.8141 1.5945 -0.1367
H 0.5273 1.9913 0.7320
C 2.1000 0.7868 -0.0795
C -2.3363 0.8159 -0.1050

Structure: O=C(O)Cc1ccc(Cl)cc1

24
C12H9NO2
N -3.7665 0.6216 -2.3722
C 2.1522 -0.4220 1.3887
H 4.9875 0.0699 2.7203
C -1.3971 0.9087 -2.0802
H 2.7046 1.5580 0.7758
C 1.9556 0.7829 0.7165
C 0.0256 -1.2163 0.5887
C -0.1817 -0.0130 -0.0929
H 0.6384 1.9251 -0.5235
C -1.4147 0.2039 -0.8770
H 1.3563 -2.3510 1.8444
C 0.7964 0.9818 -0.0195
H -2.5827 1.6217 -3.7208
C 3.3753 -0.6869 2.1835
C -2.6473 -0.2862 -0.4471
O 4.2372 0.3511 2.1825
H -2.7344 -0.8235 0.4868
H -0.7149 -2.0013 0.5239
C -2.5828 1.0851 -2.7808
O 3.6007 -1.7118 2.7758
H -0.4710 1.2945 -2.4826
C -3.7776 -0.0515 -1.2190
C 1.1832 -1.4214 1.3221
H -4.7420 -0.4193 -0.8934

Structure: O=C(O)c1ccc(-c2ccncc2)cc1

18
C8H6O4
H -3.2159 -3.0721 0.7376
O -1.3186 -2.8271 1.9449
C 0.8017 1.0303 -0.4643
H -2.1302 -0.5267 -1.1443
H -0.6793 1.3243 -1.9743
C -1.6233 -2.1467 0.9992
H 2.1287 0.5291 1.1460
C 0.3957 -0.7369 1.1137
C -1.2005 -0.2920 -0.6497
O 2.7645 2.3357 -0.3074
H 0.6791 -1.3246 1.9742
O 1.3248 2.8191 -1.9521
H 3.2143 3.0737 -0.7369
C 1.6248 2.1447 -1.0006
C -0.3964 0.7378 -1.1128
C -0.8022 -1.0296 0.4650
C 1.1995 0.2934 0.6510
O -2.7666 -2.3323 0.3106

Structure: O=C(O)c1ccc(C(=O)O)cc1